Isomers of C5H7FO3, computed (gas phase, 298.15 K, machine-learned potential, ±0.008 eV):

isomer,ΔH relative to the lowest isomer listed (eV)
CC(=O)O[C@@H]1O[C@@H]1CF,0.000
CC(=O)O[C@@H]1O[C@H]1CF,0.001